Isomers (computed, gas phase, 298.15 K)

C14H13N3O (±0.03 eV):

isomer: enthalpy above the lowest of these (eV)
N#Cc1ccc(C[C@](N)(O)c2ccncc2)cc1: 0.000
Nc1ccc(/C=N/C(=O)Cc2ccncc2)cc1: 0.076
N#C[C@](O)(Cc1ccncc1)c1ccc(N)cc1: 0.220
N#C[C@](O)(Cc1ccc(N)cc1)c1ccncc1: 0.255
Nc1ccc(N)c(C#C[C@H](O)c2ccccn2)c1: 1.439

C13H19N7 (±0.04 eV):

CNc1ccc(/N=C/n2ccc(N(C)C)n2)nc1CN: 0.000
C(=C(/CCCc1cn[nH]n1)c1nn[nH]n1)/C1CCCC1: 1.083

C7H13N3O (±0.02 eV):

CC(C)(C)Cc1nnc(N)o1: 0.000
Cc1nnc(OC(C)(C)C)[nH]1: 0.018
CN(C)[C@H](CO)c1cnc[nH]1: 0.494
CCOCCc1ncn(C)n1: 0.497
O=C[C@H]1NCC[C@H]2NCN[C@@H]12: 0.708
CN(C)c1n[nH]cc1CCO: 0.789
C[C@H](CN(C)C)c1nnco1: 1.039
CC(C)(C)N(N)c1ccon1: 2.247

C9H14N2O3S (±0.03 eV):

CS(=O)(=O)[C@](N)(O)Cc1ccc(N)cc1: 0.000
CCc1c(S(N)(=O)=O)ccc(CO)c1N: 0.153
CN(C)c1cccc(S(=O)(=O)NCO)c1: 0.858
CN(C)CNS(=O)(=O)c1cccc(O)c1: 0.930
O=S(=O)(NC1CCCCC1)c1ccon1: 1.877
C[C@H]1CCC[C@@]2(C(N)=O)CS[C@@]12[N+](=O)[O-]: 2.328

C5H5N3O2S2 (±0.01 eV):

O=C(S)c1cc(S/C=N\O)[nH]n1: 0.000
O=C(S)c1cc(S/C=N/O)[nH]n1: 0.072

C8H8Br2F3NO2S (±0.012 eV):

C#C[C@]1(Br)CSC[C@@]1(Br)O[C@@H](N)OC(F)(F)F: 0.000
C#C[C@]1(Br)CSC[C@@]1(Br)O[C@H](N)OC(F)(F)F: 0.006
C#C[C@]1(Br)CSC[C@]1(Br)O[C@H](N)OC(F)(F)F: 0.010
C#C[C@]1(Br)CSC[C@]1(Br)O[C@@H](N)OC(F)(F)F: 0.037

C10H18O3 (±0.01 eV):

CC(C)(C)[C@H]1C(=O)OC[C@@H]1CCO: 0.000
CC(C)(C)[C@H]1C(=O)OC[C@H]1CCO: 0.143

C4H2FNO2 (±0.016 eV):

N#CCC(=O)C(=O)F: 0.000
O=Cc1coc(F)n1: 0.424
O=Cc1cc(F)on1: 1.550